Conformers (calculated, gas phase, atoms numbered as in the SMILES, hydrogens last, from a machine-learned potential, ±0.1 kcal/mol):

**C=C[C@H](CCO)C[C@@H](C=C)c1cccs1**

| conformer | shape | energy above the lowest (kcal/mol) |
| --- | --- | --- |
| 1 | C1-C2-C3-C4 -125°; C2-C3-C4-C5 54°; C3-C4-C5-O6 -84°; C4-C5-O6-H24 166°; C2-C3-C7-C8 -64° | 0.00 |
| 2 | C1-C2-C3-C4 -114°; C2-C3-C4-C5 64°; C3-C4-C5-O6 59°; C4-C5-O6-H24 55°; C2-C3-C7-C8 -177° | 0.03 |
| 3 | C1-C2-C3-C4 -119°; C2-C3-C4-C5 168°; C3-C4-C5-O6 -179°; C4-C5-O6-H24 59°; C2-C3-C7-C8 -66° | 0.09 |
| 4 | C1-C2-C3-C4 101°; C2-C3-C4-C5 53°; C3-C4-C5-O6 54°; C4-C5-O6-H24 61°; C2-C3-C7-C8 -64° | 0.79 |
| 5 | C1-C2-C3-C4 123°; C2-C3-C4-C5 -69°; C3-C4-C5-O6 -79°; C4-C5-O6-H24 177°; C2-C3-C7-C8 -176° | 1.01 |

**Clc1ccc(Cc2ccccc2)nc1**

| conformer | shape | energy above the lowest (kcal/mol) |
| --- | --- | --- |
| 1 | C4-C5-C6-C7 83°; C5-C6-C7-C8 -111° | 0.00 |
| 2 | C4-C5-C6-C7 -90°; C5-C6-C7-C8 109° | 0.01 |
| 3 | C4-C5-C6-C7 -66°; C5-C6-C7-C8 -64° | 0.09 |

**C(=N/c1ncc[nH]1)/N1COCC[C@H]2CCNC[C@H]21**

| conformer | shape | energy above the lowest (kcal/mol) |
| --- | --- | --- |
| 1 | C1-N2-C3-N4 -40°; N2-C1-N8-C9 -11°; C12 on C13 equatorial; N8 on C18 axial | 0.00 |
| 2 | C1-N2-C3-N4 -38°; N2-C1-N8-C9 174° | 1.88 |
| 3 | C1-N2-C3-N4 37°; N2-C1-N8-C9 22° | 2.69 |
| 4 | C1-N2-C3-N4 -33°; N2-C1-N8-C9 -19° | 2.98 |